# Calculated conformers (gas phase, atoms numbered as in the SMILES, hydrogens last, from a machine-learned potential, ±0.004 eV)

## C[C@@H](c1ccc2cncnc2c1)[C@@H]1CCC[C@@H]2NCC[C@@H]12

conformer,shape,relative energy (eV)
1,C1-C2-C3-C4 43°; C1-C2-C13-C14 -70°; C2 on C13 equatorial; N18 on C17 equatorial; C20 on C21 equatorial,0.000
2,C1-C2-C3-C4 48°; C1-C2-C13-C14 -66°; C2 on C13 equatorial; N18 on C17 equatorial; C20 on C21 equatorial,0.001
3,C1-C2-C3-C4 -138°; C1-C2-C13-C14 -68°; C2 on C13 equatorial; N18 on C17 equatorial; C20 on C21 equatorial,0.001
4,C1-C2-C3-C4 -167°; C1-C2-C13-C14 73°; C2 on C13 equatorial; N18 on C17 equatorial; C20 on C21 equatorial,0.010
5,C1-C2-C3-C4 15°; C1-C2-C13-C14 71°; C2 on C13 equatorial; N18 on C17 equatorial; C20 on C21 equatorial,0.044

## C[C@@H](c1ccc2cncnc2c1)[C@@H]1CCC[C@H]2NCC[C@@H]12

conformer,shape,relative energy (eV)
1,C1-C2-C3-C4 45°; C1-C2-C13-C14 -69°; C2 on C13 equatorial; N18 on C17 axial; C20 on C21 equatorial,0.000
2,C1-C2-C3-C4 48°; C1-C2-C13-C14 -64°; C2 on C13 equatorial; N18 on C17 axial; C20 on C21 equatorial,0.042
3,C1-C2-C3-C4 67°; C1-C2-C13-C14 175°; C2 on C13 equatorial; N18 on C17 axial; C20 on C21 equatorial,0.049
4,C1-C2-C3-C4 -113°; C1-C2-C13-C14 174°; C2 on C13 equatorial; N18 on C17 axial; C20 on C21 equatorial,0.069
5,C1-C2-C3-C4 63°; C1-C2-C13-C14 -175°; C2 on C13 axial; N18 on C17 equatorial; C20 on C21 axial,0.074

## CC(=O)NCC(=O)C(C)=O

conformer,shape,relative energy (eV)
1,C1-C2-N4-C5 175°; C2-N4-C5-C6 -41°; N4-C5-C6-O7 152°; C5-C6-C8-C9 151°,0.000
2,C1-C2-N4-C5 180°; C2-N4-C5-C6 180°; N4-C5-C6-O7 0°; C5-C6-C8-C9 180°,0.006
3,C1-C2-N4-C5 -178°; C2-N4-C5-C6 175°; N4-C5-C6-O7 -1°; C5-C6-C8-C9 178°,0.007
4,C1-C2-N4-C5 -167°; C2-N4-C5-C6 68°; N4-C5-C6-O7 13°; C5-C6-C8-C9 168°,0.029